Bond lengths and angles (computed, gas phase, atoms numbered as in the SMILES, hydrogens last)

NC/C=C/c1cccc(-c2ccco2)c1:

| bond | length (Å) |
| --- | --- |
| N1-C2 | 1.464 |
| C2-C3 | 1.494 |
| C3=C4 | 1.337 |
| C4-C5 | 1.468 |
| C5:C6 | 1.399 |
| C6:C7 | 1.388 |
| C7:C8 | 1.389 |
| C8:C9 | 1.396 |
| C9-C10 | 1.456 |
| C10:C11 | 1.363 |
| C11:C12 | 1.429 |
| C12:C13 | 1.355 |
| C13:O14 | 1.359 |
| C9:C15 | 1.396 |
| C15:C5 | 1.396 |
| O14:C10 | 1.364 |

| angle | value (degrees) |
| --- | --- |
| N1-C2-C3 | 109.7 |
| C2-C3-C4 | 123.4 |
| C3-C4-C5 | 126.6 |
| C4-C5-C6 | 122.9 |
| C4-C5-C15 | 118.5 |
| C6-C5-C15 | 118.6 |
| C5-C6-C7 | 120.3 |
| C6-C7-C8 | 120.7 |
| C7-C8-C9 | 120.0 |
| C8-C9-C10 | 120.2 |
| C8-C9-C15 | 119.0 |
| C10-C9-C15 | 120.8 |
| C9-C10-C11 | 133.2 |
| C9-C10-O14 | 117.1 |

CC#CCC(=O)SC[Si](C)(C)C:

| bond | length (Å) |
| --- | --- |
| C1-C2 | 1.459 |
| C2#C3 | 1.206 |
| C3-C4 | 1.461 |
| C4-C5 | 1.524 |
| C5=O6 | 1.206 |
| C5-S7 | 1.764 |
| S7-C8 | 1.806 |
| C8-Si9 | 1.889 |
| Si9-C10 | 1.862 |
| Si9-C11 | 1.867 |
| Si9-C12 | 1.868 |

| angle | value (degrees) |
| --- | --- |
| C1-C2-C3 | 179.9 |
| C2-C3-C4 | 177.0 |
| C3-C4-C5 | 109.2 |
| C4-C5-O6 | 122.9 |
| C4-C5-S7 | 112.9 |
| O6-C5-S7 | 124.1 |
| C5-S7-C8 | 99.5 |
| S7-C8-Si9 | 112.4 |
| C8-Si9-C10 | 110.5 |
| C8-Si9-C11 | 107.8 |
| C8-Si9-C12 | 107.3 |
| C10-Si9-C11 | 110.1 |
| C10-Si9-C12 | 110.6 |
| C11-Si9-C12 | 110.5 |

CSc1ccc(OC(C)=O)[nH]1:

| bond | length (Å) |
| --- | --- |
| C1-S2 | 1.812 |
| S2-C3 | 1.737 |
| C3:C4 | 1.377 |
| C4:C5 | 1.419 |
| C5:C6 | 1.371 |
| C6-O7 | 1.373 |
| O7-C8 | 1.353 |
| C8-C9 | 1.496 |
| C8=O10 | 1.204 |
| C6:N11 | 1.358 |
| N11:C3 | 1.381 |

| angle | value (degrees) |
| --- | --- |
| C1-S2-C3 | 100.8 |
| S2-C3-C4 | 131.0 |
| S2-C3-N11 | 121.4 |
| C4-C3-N11 | 107.6 |
| C3-C4-C5 | 108.0 |
| C4-C5-C6 | 106.0 |
| C5-C6-O7 | 124.9 |
| C5-C6-N11 | 109.9 |
| O7-C6-N11 | 125.2 |
| C6-O7-C8 | 122.0 |
| O7-C8-C9 | 110.1 |
| O7-C8-O10 | 124.4 |
| C9-C8-O10 | 125.6 |
| C6-N11-C3 | 108.5 |